Bond dissociation enthalpies (calculated, gas phase, 298.15 K, from a machine-learned potential, ±2 kJ/mol)

CC(C)COCC=O

bond: radicals formed; bond dissociation enthalpy (kJ/mol)
C-O: CC(C)C[O] + [CH2]C=O; 320.8
C-C: [CH2]OCC(C)C + [CH]=O (formyl radical); 328.1
C-H: CC(C)CO[CH]C=O + [H] (hydrogen atom); 345.7
C-C: C[CH]C (isopropyl radical) + [CH2]OCC=O; 359.9
C-O: [CH2]C(C)C + [O]CC=O; 363.4
C-H: CC(C)COC[C]=O + [H] (hydrogen atom); 371.5
C-C: [CH3] (methyl radical) + C[CH]COCC=O; 375.4
C-H: CC(C)[CH]OCC=O + [H] (hydrogen atom); 399.9
C-H: C[C](C)COCC=O + [H] (hydrogen atom); 409.3
C-H: [CH2]C(C)COCC=O + [H] (hydrogen atom); 426.7

O=CCC(CCO)COc1ccccc1

C-O: [CH2]C(CC=O)CCO + [O]c1ccccc1 (phenoxy radical); 285.8
C-C: [CH2]C=O + OCC[CH]COc1ccccc1; 352.1
C-C: [CH]=O (formyl radical) + [CH2]C(CCO)COc1ccccc1; 361.1
C-C: O=CC[CH]CCO + [CH2]Oc1ccccc1; 363.8
C-C: [CH2]C(CC=O)COc1ccccc1 + [CH2]O; 371.3
C-H: O=C[CH]C(CCO)COc1ccccc1 + [H] (hydrogen atom); 375.4
C-H: O=[C]CC(CCO)COc1ccccc1 + [H] (hydrogen atom); 378.8
C-C: O=CC[CH]COc1ccccc1 + [CH2]CO; 383.2
C-H: O=CCC(C[CH]O)COc1ccccc1 + [H] (hydrogen atom); 397.8
C-O: [CH2]CC(CC=O)COc1ccccc1 + [OH] (hydroxyl radical); 399.7
C-H: O=CCC([CH]Oc1ccccc1)CCO + [H] (hydrogen atom); 406.7
C-H: O=CC[C](CCO)COc1ccccc1 + [H] (hydrogen atom); 411.0
C-H: O=CCC([CH]CO)COc1ccccc1 + [H] (hydrogen atom); 416.7
C-O: [O]CC(CC=O)CCO + [c]1ccccc1 (phenyl radical); 428.0
O-H: [O]CCC(CC=O)COc1ccccc1 + [H] (hydrogen atom); 446.7
C-H: O=CCC(CCO)COc1c[c]ccc1 + [H] (hydrogen atom); 471.2
C-H: O=CCC(CCO)COc1cc[c]cc1 + [H] (hydrogen atom); 475.9
C-H: O=CCC(CCO)COc1[c]cccc1 + [H] (hydrogen atom); 479.0

O=C(S)Cc1ccccc1

C-C: O=[C]S + [CH2]c1ccccc1 (benzyl radical); 287.3
C-S: O=[C]Cc1ccccc1 + [SH] (sulfanyl radical); 311.8
C-H: O=C(S)[CH]c1ccccc1 + [H] (hydrogen atom); 349.4
S-H: O=C([S])Cc1ccccc1 + [H] (hydrogen atom); 370.9
C-C: [CH2]C(=O)S + [c]1ccccc1 (phenyl radical); 407.7
C-H: O=C(S)Cc1c[c]ccc1 + [H] (hydrogen atom); 471.9
C-H: O=C(S)Cc1[c]cccc1 + [H] (hydrogen atom); 472.3
C-H: O=C(S)Cc1cc[c]cc1 + [H] (hydrogen atom); 472.8

CCC(O)C(=O)NCSC

C-S: [CH2]NC(=O)C(O)CC + C[S]; 282.6
C-S: CCC(O)C(=O)NC[S] + [CH3] (methyl radical); 316.2
C-C: [CH2]C (ethyl radical) + CSCNC(=O)[CH]O; 317.6
C-H: CC[C](O)C(=O)NCSC + [H] (hydrogen atom); 350.5
C-C: CC[CH]O + CSCN[C]=O; 361.6
C-N: CCC(O)C([NH])=O + [CH2]SC; 378.0
C-C: [CH3] (methyl radical) + [CH2]C(O)C(=O)NCSC; 379.2
C-O: CC[CH]C(=O)NCSC + [OH] (hydroxyl radical); 382.5
C-H: CCC(O)C(=O)N[CH]SC + [H] (hydrogen atom); 383.9
C-H: [CH2]SCNC(=O)C(O)CC + [H] (hydrogen atom); 394.3
C-N: CCC(O)[C]=O + CSC[NH]; 415.1
C-H: C[CH]C(O)C(=O)NCSC + [H] (hydrogen atom); 416.6
C-H: [CH2]CC(O)C(=O)NCSC + [H] (hydrogen atom); 425.9
O-H: CCC([O])C(=O)NCSC + [H] (hydrogen atom); 441.2
N-H: CCC(O)C(=O)[N]CSC + [H] (hydrogen atom); 449.2